## Computed enthalpies of isomers (gas phase, 298.15 K, machine-learned potential, ±0.2 kcal/mol)

### C15H14O2S

isomer	ΔH relative to the lowest isomer listed (kcal/mol)
C=C(CO/C=C\c1cccs1)Oc1ccccc1	0.0
C=C(CO/C=C/c1cccs1)Oc1ccccc1	1.2

### C6H9NS

isomer	ΔH relative to the lowest isomer listed (kcal/mol)
N#CC[C@H]1CC[C@@H]1S	0.0
N#CC[C@H]1CC[C@H]1S	1.3

### C9H13ClO

isomer	ΔH relative to the lowest isomer listed (kcal/mol)
C=C[C@H](OC/C=C\Cl)C1CC1	0.0
C=C[C@H](OC/C=C/Cl)C1CC1	0.1